Computed geometry and vibrations (gas phase, Å, at the energy minimum):

C=C[C@H](S/C=C/C(C)(C)C)c1ccc(N)cc1, C15H21NS

38
C15H21NS
S 0.891 0.401 -0.195
C 1.782 -3.646 -2.857
C -1.202 4.505 1.377
H -1.300 -1.697 3.252
C -1.324 3.165 1.034
C 0.500 -1.258 -0.609
H -0.133 -5.077 -1.528
H 1.832 4.387 2.868
C 0.944 4.048 2.351
H -0.500 6.938 1.880
H 1.613 2.023 2.245
H -2.200 -1.189 1.717
H -1.994 5.200 1.131
H 0.400 0.005 2.824
H 0.988 6.622 2.546
C -0.605 -3.186 -3.411
H 0.751 -4.091 -0.363
H 2.123 -3.004 -3.670
C -0.324 2.248 1.343
C 0.619 -1.720 -1.857
H -2.212 2.829 0.514
C -1.360 -1.053 2.386
C 0.004 -4.061 -1.156
C 0.444 -3.151 -2.297
H -1.412 0.660 0.428
H -0.941 -3.729 -0.726
C -0.440 -0.118 2.150
H -0.315 -2.537 -4.238
C 0.813 2.711 2.005
H 2.547 -3.647 -2.081
C -0.063 4.964 2.040
H -1.575 -2.853 -3.042
C -0.475 0.797 0.969
H 0.226 -1.900 0.219
H -0.713 -4.200 -3.798
H 0.887 -1.022 -2.645
N 0.041 6.298 2.438
H 1.680 -4.661 -3.244

Harmonic vibrations (cm^-1): 18, 23, 35, 42, 72, 95, 112, 139, 167, 184, 222, 235, 258, 276, 277, 294, 306, 337, 342, 348, 367, 387, 415, 417, 447, 454, 503, 531, 542, 628, 646, 659, 732, 767, 781, 820, 827, 828, 841, 859, 870, 932, 943, 946, 948, 959, 961, 967, 972, 988, 1011, 1033, 1050, 1056, 1091, 1140, 1149, 1191, 1199, 1211, 1242, 1244, 1283, 1287, 1306, 1309, 1320, 1330, 1350, 1362, 1396, 1400, 1426, 1455, 1475, 1486, 1491, 1493, 1509, 1510, 1524, 1558, 1634, 1657, 1659, 1675, 1681, 3025, 3026, 3031, 3067, 3101, 3103, 3107, 3108, 3111, 3112, 3126, 3140, 3163, 3169, 3170, 3173, 3185, 3188, 3236, 3566, 3668
Zero-point energy: 203.7 kcal/mol
Entropy at 298.15 K (vibrations below 60 cm^-1 counted as 60): 585.3 J/(mol K)
Rotational constants (GHz): 1.080, 0.154, 0.148

C=C[C@H](S/C=C/C(C)(C)C)c1ccc(OC)cc1, C16H22OS

40
C16H22OS
H 0.719 0.683 -1.814
O 2.668 2.663 0.318
C -0.116 0.001 1.893
H 3.165 0.298 1.028
C 1.708 1.849 0.833
H 1.876 4.525 0.780
H -1.172 -2.750 -3.605
C -1.609 -1.609 4.782
H -2.097 -0.522 2.474
H 0.437 -2.286 -0.966
C 0.786 -0.090 -2.580
C -0.312 -2.080 -3.619
C -1.390 -1.598 -0.253
C -1.698 -0.184 -2.772
C -0.518 1.280 1.542
H 1.704 -0.655 -2.408
H -1.647 0.289 -3.753
H 0.255 -1.919 3.873
H -1.802 0.602 -2.023
H -2.626 -1.251 4.686
C 0.380 2.212 1.014
H -1.553 1.568 1.674
H 1.558 -1.349 1.938
H -1.313 -2.021 5.735
H -2.593 -0.807 -2.745
C 2.262 3.960 -0.070
H 1.500 3.917 -0.851
H 3.149 4.449 -0.457
H 0.588 -2.678 -3.472
C -0.440 -1.009 -2.532
H 0.859 0.389 -3.557
C 2.129 0.562 1.183
H -0.254 -1.614 -4.604
C 1.227 -0.346 1.702
C -1.115 -0.994 2.416
S -1.258 -2.445 1.284
C -0.757 -1.547 3.761
C -0.442 -1.688 -1.188
H 0.026 3.198 0.753
H -2.283 -1.003 -0.402

Harmonic vibrations (cm^-1): 17, 24, 34, 52, 64, 74, 95, 112, 133, 175, 183, 219, 234, 245, 263, 272, 282, 307, 316, 336, 337, 352, 384, 412, 426, 432, 460, 476, 505, 545, 559, 625, 650, 731, 754, 768, 801, 823, 831, 842, 854, 872, 938, 941, 944, 948, 959, 962, 965, 979, 987, 1009, 1030, 1050, 1057, 1083, 1122, 1148, 1183, 1194, 1200, 1211, 1214, 1232, 1244, 1272, 1285, 1298, 1310, 1322, 1330, 1339, 1367, 1396, 1400, 1426, 1449, 1464, 1479, 1485, 1489, 1493, 1506, 1508, 1510, 1517, 1524, 1552, 1630, 1662, 1663, 1687, 3020, 3021, 3025, 3029, 3060, 3087, 3099, 3102, 3104, 3107, 3108, 3111, 3131, 3145, 3158, 3164, 3165, 3170, 3180, 3203, 3217, 3240
Zero-point energy: 213.7 kcal/mol
Entropy at 298.15 K (vibrations below 60 cm^-1 counted as 60): 608.2 J/(mol K)
Rotational constants (GHz): 0.367, 0.335, 0.199

C=C[C@H](S/C=C/C(C)=O)C(C)C, C10H16OS

28
C10H16OS
H 0.262 -2.506 -0.267
H -3.322 3.643 -2.586
H 3.165 0.958 -0.034
C -3.124 1.771 -1.572
H -1.640 -2.898 1.214
H -1.591 0.297 -0.051
C -3.768 2.649 -2.615
H -1.291 -1.313 2.097
H 2.048 -2.773 1.850
C 3.253 0.307 0.833
C 2.608 -1.844 1.924
C -1.667 1.560 -1.714
H -1.151 2.047 -2.532
C 2.382 -0.939 0.717
H 2.969 0.883 1.716
H 4.299 0.023 0.940
H 2.663 -1.486 -0.189
H 2.298 -1.338 2.840
H -4.835 2.716 -2.435
C 0.017 -1.797 0.517
C -1.021 0.769 -0.843
H 0.598 0.027 1.451
C -1.025 -2.016 1.318
C 0.890 -0.591 0.598
H -3.581 2.240 -3.609
H 3.667 -2.085 2.017
O -3.771 1.270 -0.671
S 0.669 0.421 -0.917

Harmonic vibrations (cm^-1): 27, 32, 54, 64, 109, 113, 120, 167, 198, 214, 222, 235, 264, 299, 309, 368, 391, 431, 451, 466, 565, 598, 646, 785, 806, 847, 866, 912, 932, 939, 942, 975, 978, 986, 991, 1017, 1044, 1113, 1141, 1183, 1190, 1201, 1235, 1267, 1284, 1319, 1328, 1353, 1378, 1394, 1408, 1427, 1461, 1474, 1484, 1492, 1497, 1511, 1516, 1613, 1685, 1741, 3018, 3032, 3035, 3041, 3048, 3104, 3110, 3110, 3128, 3129, 3143, 3152, 3165, 3168, 3174, 3240
Zero-point energy: 148.5 kcal/mol
Entropy at 298.15 K (vibrations below 60 cm^-1 counted as 60): 517.9 J/(mol K)
Rotational constants (GHz): 1.678, 0.351, 0.304